Computed bond strengths (gas phase, 298.15 K, machine-learned potential, ±2 kJ/mol)

CC(C)(C)COC(=O)NCS

bond  radicals formed                                  bond dissociation enthalpy (kJ/mol)
C-S   [CH2]NC(=O)OCC(C)(C)C + sulfanyl radical ([SH])  291
C-C   methyl radical ([CH3]) + C[C](C)COC(=O)NCS       366
C-C   tert-butyl radical (C[C](C)C) + [CH2]OC(=O)NCS   367
S-H   CC(C)(C)COC(=O)NC[S] + hydrogen atom ([H])       370
C-N   CC(C)(C)COC([NH])=O + [CH2]S                     379
C-O   [CH2]C(C)(C)C + [O]C(=O)NCS                      385
C-H   CC(C)(C)COC(=O)N[CH]S + hydrogen atom ([H])      387
C-H   CC(C)(C)[CH]OC(=O)NCS + hydrogen atom ([H])      413
C-O   CC(C)(C)C[O] + O=[C]NCS                          418
C-N   CC(C)(C)CO[C]=O + [NH]CS                         424
C-H   [CH2]C(C)(C)COC(=O)NCS + hydrogen atom ([H])     429
N-H   CC(C)(C)COC(=O)[N]CS + hydrogen atom ([H])       451

NCNC1C(Cl)C1CO

bond  radicals formed                              bond dissociation enthalpy (kJ/mol)
C-N   [CH2]N + [NH]C1C(Cl)C1CO                     316
C-N   amino radical ([NH2]) + [CH2]NC1C(Cl)C1CO    352
C-Cl  NCNC1[CH]C1CO + chlorine atom ([Cl])         382
C-H   NCNC1C(Cl)C1[CH]O + hydrogen atom ([H])      386
C-H   N[CH]NC1C(Cl)C1CO + hydrogen atom ([H])      391
N-H   NC[N]C1C(Cl)C1CO + hydrogen atom ([H])       392
C-N   [NH]CN + OCC1[CH]C1Cl                        393
C-O   [CH2]C1C(Cl)C1NCN + hydroxyl radical ([OH])  395
C-C   NCNC1[CH]C1Cl + [CH2]O                       407
C-H   NCN[C]1C(Cl)C1CO + hydrogen atom ([H])       416
N-H   [NH]CNC1C(Cl)C1CO + hydrogen atom ([H])      429
C-H   NCNC1[C](Cl)C1CO + hydrogen atom ([H])       441
C-H   NCNC1[C](CO)C1Cl + hydrogen atom ([H])       450
O-H   NCNC1C(Cl)C1C[O] + hydrogen atom ([H])       456